Computed electron affinities of radicals (gas phase, 298.15 K, ±0.5 kcal/mol):

radical: anion | electron affinity (kcal/mol)
- CN(CF)C(=O)[CH]C1CC1: CN(CF)C(=O)[CH-]C1CC1 | 37.6
- CN(CF)C(=O)[CH]CN: CN(CF)C(=O)[CH-]CN | 44.5
- CN(CF)C(=O)CC[NH]: CN(CF)C(=O)CC[NH-] | 31.6
- CN(CF)C(=O)[CH]Cc1ccccc1: CN(CF)C(=O)[CH-]Cc1ccccc1 | 45.1
- CN(CF)C(=O)[CH]Cl: CN(CF)C(=O)[CH-]Cl | 48.8
- CN(CF)C(=O)[CH]F: CN(CF)C(=O)[CH-]F | 42.0
- CN(CF)C(=O)[CH]N: CN(CF)C(=O)[CH-]N | 27.5
- CN(CF)C(=O)C[NH]: CN(CF)C(=O)C[NH-] | 32.5
- CN(CF)C(=O)[CH]S: CN(CF)C(=O)[CH-]S | 39.8
- CN(CF)C(=O)C[S]: CN(CF)C(=O)C[S-] | 61.4